Conformers, calculated (gas phase, atoms numbered as in the SMILES, hydrogens last, machine-learned potential, ±0.1 kcal/mol)

**CCOCCN(OC(=O)[C@H]1O[C@H]2CCCN[C@H]2S1)C1CC1**

conformer	shape	relative energy (kcal/mol)
1	C1-C2-O3-C4 175°; C2-O3-C4-C5 177°; O3-C4-C5-N6 160°; C4-C5-N6-O7 -76°; C5-N6-O7-C8 130°; O11 on C12 equatorial; S18 on C17 axial	0.00
2	C1-C2-O3-C4 -178°; C2-O3-C4-C5 -94°; O3-C4-C5-N6 70°; C4-C5-N6-O7 72°; C5-N6-O7-C8 -137°; O11 on C12 equatorial; S18 on C17 axial	3.20
3	C1-C2-O3-C4 -177°; C2-O3-C4-C5 83°; O3-C4-C5-N6 89°; C4-C5-N6-O7 -54°; C5-N6-O7-C8 -149°	3.29
4	C1-C2-O3-C4 112°; C2-O3-C4-C5 -64°; O3-C4-C5-N6 -54°; C4-C5-N6-O7 -179°; C5-N6-O7-C8 -132°	4.23
5	C1-C2-O3-C4 -83°; C2-O3-C4-C5 -87°; O3-C4-C5-N6 170°; C4-C5-N6-O7 -58°; C5-N6-O7-C8 -84°	4.24

**CCOCCN(OC(=O)[C@H]1O[C@H]2CCCN[C@@H]2S1)C1CC1**

conformer	shape	relative energy (kcal/mol)
1	C1-C2-O3-C4 -177°; C2-O3-C4-C5 -93°; O3-C4-C5-N6 71°; C4-C5-N6-O7 72°; C5-N6-O7-C8 -137°; O11 on C12 equatorial; S18 on C17 equatorial	0.00
2	C1-C2-O3-C4 176°; C2-O3-C4-C5 176°; O3-C4-C5-N6 -67°; C4-C5-N6-O7 81°; C5-N6-O7-C8 -106°; O11 on C12 equatorial; S18 on C17 equatorial	1.01
3	C1-C2-O3-C4 180°; C2-O3-C4-C5 -173°; O3-C4-C5-N6 85°; C4-C5-N6-O7 178°; C5-N6-O7-C8 -108°; O11 on C12 equatorial; S18 on C17 equatorial	3.63
4	C1-C2-O3-C4 174°; C2-O3-C4-C5 76°; O3-C4-C5-N6 179°; C4-C5-N6-O7 156°; C5-N6-O7-C8 64°; O11 on C12 equatorial; S18 on C17 equatorial	5.52
5	C1-C2-O3-C4 71°; C2-O3-C4-C5 171°; O3-C4-C5-N6 -63°; C4-C5-N6-O7 171°; C5-N6-O7-C8 72°; O11 on C12 equatorial; S18 on C17 equatorial	5.70

**CCOCCN(OC(=O)[C@H]1O[C@@H]2CCCN[C@@H]2S1)C1CC1**

conformer	shape	relative energy (kcal/mol)
1	C1-C2-O3-C4 178°; C2-O3-C4-C5 -169°; O3-C4-C5-N6 70°; C4-C5-N6-O7 73°; C5-N6-O7-C8 -137°; O11 on C12 equatorial; S18 on C17 axial	0.00
2	C1-C2-O3-C4 -179°; C2-O3-C4-C5 177°; O3-C4-C5-N6 -61°; C4-C5-N6-O7 -175°; C5-N6-O7-C8 -92°; O11 on C12 equatorial; S18 on C17 axial	1.01
3	C1-C2-O3-C4 -172°; C2-O3-C4-C5 -57°; O3-C4-C5-N6 -49°; C4-C5-N6-O7 177°; C5-N6-O7-C8 -131°	1.07
4	C1-C2-O3-C4 -179°; C2-O3-C4-C5 -179°; O3-C4-C5-N6 -180°; C4-C5-N6-O7 74°; C5-N6-O7-C8 -134°; O11 on C12 axial; S18 on C17 equatorial	1.89
5	C1-C2-O3-C4 71°; C2-O3-C4-C5 169°; O3-C4-C5-N6 -61°; C4-C5-N6-O7 -172°; C5-N6-O7-C8 -116°; O11 on C12 equatorial; S18 on C17 axial	2.02